Calculated electron affinities of radicals (isolated molecules, 298.15 K, machine-learned potential, ±1.8 kJ/mol):

radical: anion; electron affinity (kJ/mol)
CS(=O)[C]1CCO1: CS(=O)[C-]1CCO1; 126
[CH2]S(=O)C1CCO1: [CH2-]S(=O)C1CCO1; 175
[O]CC1CC(Br)CO1: [O-]CC1CC(Br)CO1; 234